# Vibrations, calculated (isolated molecules, harmonic)

## BrC/C=C\C1CC1, C6H9Br

Vibrational wavenumbers, cm⁻¹: 26, 54, 164, 211, 291, 340, 484, 553, 638, 775, 781, 831, 858, 902, 917, 966, 994, 1035, 1055, 1079, 1124, 1138, 1205, 1214, 1230, 1236, 1293, 1353, 1461, 1475, 1498, 1513, 1704, 3115, 3138, 3147, 3151, 3176, 3186, 3195, 3234, 3248
Zero-point energy: 352.8 kJ/mol
Entropy at 298.15 K (vibrations below 60 cm^-1 counted as 60): 377.9 J/(mol K)
Rotational constants (GHz): 4.811, 0.633, 0.597

## BrC/C=C/Oc1ccccc1, C9H9BrO

Vibrational wavenumbers, cm⁻¹: 25, 39, 86, 112, 198, 231, 281, 335, 395, 420, 495, 548, 598, 622, 632, 704, 770, 831, 840, 851, 883, 914, 958, 983, 1001, 1018, 1044, 1088, 1099, 1154, 1172, 1188, 1200, 1234, 1274, 1309, 1329, 1352, 1360, 1489, 1492, 1530, 1641, 1647, 1723, 3104, 3157, 3169, 3186, 3194, 3198, 3203, 3209, 3215
Zero-point energy: 411.1 kJ/mol
Entropy at 298.15 K (vibrations below 60 cm^-1 counted as 60): 432.9 J/(mol K)
Rotational constants (GHz): 2.614, 0.239, 0.223

## BrC/C=C\c1ccccc1, C9H9Br

Vibrational wavenumbers, cm⁻¹: 45, 57, 128, 154, 248, 317, 404, 414, 464, 510, 617, 631, 658, 713, 756, 790, 826, 867, 910, 947, 994, 996, 1010, 1017, 1036, 1052, 1103, 1166, 1174, 1204, 1219, 1240, 1270, 1329, 1362, 1436, 1479, 1496, 1533, 1623, 1650, 1687, 3111, 3151, 3173, 3174, 3183, 3187, 3191, 3199, 3209
Zero-point energy: 401.4 kJ/mol
Entropy at 298.15 K (vibrations below 60 cm^-1 counted as 60): 406.7 J/(mol K)
Rotational constants (GHz): 2.264, 0.434, 0.376

## BrC/C=C\c1ccco1, C7H7BrO

Vibrational wavenumbers, cm⁻¹: 47, 67, 142, 186, 252, 327, 452, 537, 593, 608, 679, 738, 756, 794, 838, 888, 899, 918, 948, 985, 1039, 1043, 1114, 1162, 1179, 1229, 1243, 1254, 1286, 1407, 1445, 1496, 1532, 1616, 1682, 3110, 3172, 3181, 3196, 3258, 3268, 3291
Zero-point energy: 322.2 kJ/mol
Entropy at 298.15 K (vibrations below 60 cm^-1 counted as 60): 391.2 J/(mol K)
Rotational constants (GHz): 2.748, 0.537, 0.467

## C#C/C=C/CBr, C5H5Br

Vibrational wavenumbers, cm⁻¹: 72, 120, 166, 267, 354, 436, 544, 631, 635, 660, 826, 883, 977, 1027, 1093, 1174, 1234, 1318, 1331, 1486, 1680, 2161, 3104, 3163, 3170, 3189, 3462
Zero-point energy: 210.3 kJ/mol
Entropy at 298.15 K (vibrations below 60 cm^-1 counted as 60): 355.8 J/(mol K)
Rotational constants (GHz): 10.563, 0.726, 0.699

## CC(=O)/C=C/CBr, C5H7BrO

Vibrational wavenumbers, cm⁻¹: 48, 78, 149, 153, 191, 281, 352, 507, 534, 560, 646, 801, 848, 907, 1004, 1011, 1049, 1094, 1164, 1235, 1281, 1314, 1329, 1399, 1479, 1486, 1489, 1690, 1740, 3049, 3104, 3121, 3167, 3169, 3174, 3184
Zero-point energy: 285.8 kJ/mol
Entropy at 298.15 K (vibrations below 60 cm^-1 counted as 60): 387.8 J/(mol K)
Rotational constants (GHz): 5.469, 0.548, 0.529